Geometry, calculated (isolated molecules, Å, at the energy minimum)

CC(=O)O[C@@H](CS)S(C)(=O)=O, C5H10O4S2

21
CC(=O)O[C@@H](CS)S(C)(=O)=O C5H10O4S2
C 1.317 0.801 -2.460
C 1.219 0.351 -1.037
O 2.102 -0.127 -0.379
O -0.042 0.554 -0.564
C -0.258 0.292 0.812
C -1.204 1.337 1.367
S -0.481 2.993 1.336
S -1.041 -1.328 1.016
C 0.129 -2.473 0.361
O -2.217 -1.362 0.199
O -1.134 -1.530 2.433
H 1.216 1.884 -2.499
H 2.277 0.506 -2.866
H 0.504 0.372 -3.040
H 0.687 0.263 1.351
H -2.145 1.321 0.822
H -1.405 1.111 2.412
H -0.535 3.150 0.010
H 1.077 -2.353 0.876
H 0.235 -2.312 -0.707
H -0.300 -3.453 0.556

Rotational constants (GHz): 0.921, 0.739, 0.488

CC(=O)O[C@@H](CS)c1ccc(C#N)cc1, C11H11NO2S

26
CC(=O)O[C@@H](CS)c1ccc(C#N)cc1 C11H11NO2S
C 3.064 -1.986 0.169
C 1.901 -1.396 -0.567
O 1.957 -0.760 -1.585
O 0.739 -1.663 0.077
C -0.438 -1.105 -0.531
C -1.613 -1.882 0.034
S -1.628 -3.627 -0.443
C -0.550 0.363 -0.215
C -0.385 0.816 1.094
C -0.527 2.161 1.396
C -0.841 3.067 0.381
C -0.987 4.460 0.689
N -1.103 5.584 0.942
C -1.004 2.623 -0.932
C -0.854 1.274 -1.222
H 2.882 -3.037 0.378
H 3.181 -1.472 1.121
H 3.963 -1.867 -0.425
H -0.376 -1.249 -1.609
H -1.641 -1.786 1.118
H -2.536 -1.461 -0.362
H -0.481 -3.948 0.164
H -0.132 0.113 1.877
H -0.398 2.516 2.408
H -1.234 3.333 -1.713
H -0.956 0.929 -2.242

Rotational constants (GHz): 0.907, 0.281, 0.242

CC(=O)O[C@@H](CS)c1ccco1, C8H10O3S

22
CC(=O)O[C@@H](CS)c1ccco1 C8H10O3S
C -3.055 1.197 1.093
C -2.165 0.312 0.274
O -2.370 -0.846 0.022
O -1.079 0.991 -0.155
C -0.121 0.213 -0.915
C 0.635 1.225 -1.756
S 1.789 0.443 -2.908
C 0.757 -0.563 -0.004
C 0.759 -1.859 0.392
C 1.859 -2.002 1.297
C 2.436 -0.779 1.380
O 1.781 0.116 0.594
H -2.530 1.492 2.000
H -3.960 0.658 1.348
H -3.294 2.102 0.539
H -0.663 -0.487 -1.547
H -0.073 1.773 -2.374
H 1.158 1.934 -1.120
H 2.630 -0.029 -1.981
H 0.051 -2.607 0.084
H 2.175 -2.890 1.814
H 3.279 -0.395 1.925

Rotational constants (GHz): 0.962, 0.655, 0.460

CC(=O)OC(C[N+](=O)[O-])OC(C)=O, C6H9NO6

22
CC(=O)OC(C[N+](=O)[O-])OC(C)=O C6H9NO6
C -2.274 0.761 2.484
C -0.869 0.540 2.022
O 0.097 0.383 2.720
O -0.802 0.546 0.666
C 0.452 0.156 0.119
C 1.328 1.378 0.002
N 2.643 1.039 -0.617
O 3.103 -0.069 -0.390
O 3.177 1.907 -1.285
O 0.198 -0.301 -1.181
C -0.235 -1.596 -1.265
C -0.431 -1.984 -2.695
O -0.419 -2.282 -0.301
H -2.895 -0.065 2.143
H -2.291 0.820 3.566
H -2.666 1.676 2.047
H 0.898 -0.621 0.730
H 1.546 1.772 0.992
H 0.871 2.136 -0.625
H 0.493 -1.824 -3.245
H -1.196 -1.349 -3.138
H -0.730 -3.024 -2.749

Rotational constants (GHz): 0.862, 0.650, 0.427

CC(=O)O[C@@H](C[SiH3])C(C)(C)C, C8H18O2Si

29
CC(=O)O[C@@H](C[SiH3])C(C)(C)C C8H18O2Si
C -2.237 2.262 -1.314
C -1.797 1.281 -0.269
O -2.421 1.001 0.723
O -0.619 0.723 -0.602
C -0.082 -0.276 0.300
C -0.402 -1.648 -0.278
Si -2.224 -2.079 -0.424
C 1.409 0.045 0.491
C 2.178 -0.026 -0.825
C 1.525 1.454 1.074
C 2.003 -0.946 1.491
H -2.631 1.704 -2.163
H -1.397 2.856 -1.663
H -3.018 2.895 -0.908
H -0.581 -0.153 1.263
H 0.052 -2.417 0.350
H 0.050 -1.742 -1.268
H -2.316 -3.430 -1.017
H -2.873 -2.093 0.900
H -2.933 -1.139 -1.315
H 3.215 0.270 -0.661
H 1.746 0.645 -1.567
H 2.185 -1.036 -1.234
H 0.953 1.541 1.999
H 2.568 1.681 1.298
H 1.159 2.202 0.373
H 1.425 -0.966 2.417
H 3.022 -0.651 1.740
H 2.042 -1.957 1.088

Rotational constants (GHz): 1.096, 0.749, 0.542

CC(=O)O[C@@H](C[SiH3])[C@H]1CO1, C6H12O3Si

22
CC(=O)O[C@@H](C[SiH3])[C@H]1CO1 C6H12O3Si
C 2.804 1.539 -1.441
C 1.967 0.443 -0.854
O 2.258 -0.725 -0.840
O 0.830 0.943 -0.327
C -0.072 -0.005 0.289
C -0.838 0.744 1.357
Si -2.078 -0.276 2.343
C -0.966 -0.572 -0.778
C -0.668 -1.858 -1.399
O -1.675 -1.746 -0.381
H 3.036 2.274 -0.674
H 3.717 1.118 -1.846
H 2.244 2.046 -2.225
H 0.516 -0.817 0.719
H -0.123 1.163 2.068
H -1.359 1.591 0.902
H -3.284 -0.588 1.558
H -2.473 0.540 3.509
H -1.448 -1.519 2.826
H -1.563 0.155 -1.320
H -1.055 -2.073 -2.386
H 0.232 -2.378 -1.101

Rotational constants (GHz): 1.804, 0.697, 0.554